Conformers (calculated, gas phase, atoms numbered as in the SMILES, hydrogens last, from a machine-learned potential, ±0.004 eV)

**C/C=C\CN**

conformer: shape | ΔE (eV)
- 1: C2-C3-C4-N5 123°; C3-C4-N5-H13 -64° | 0.000
- 2: C2-C3-C4-N5 72°; C3-C4-N5-H13 51° | 0.048
- 3: C2-C3-C4-N5 122°; C3-C4-N5-H13 56° | 0.053
- 4: C2-C3-C4-N5 -1°; C3-C4-N5-H13 59° | 0.161

**N[C@@H]1CC[C@@H](/N=N/c2ccncc2)[C@@H](NO)C1**

- 1: H18-N1-C2-C3 66°; C4-C5-N6-N7 -106°; N6-N7-C8-C9 2°; C5-C14-N15-O16 -165°; C14-N15-O16-H32 -128°; N1 on C2 equatorial; N6 on C5 equatorial; N15 on C14 axial | 0.000
- 2: H18-N1-C2-C3 65°; C4-C5-N6-N7 -118°; N6-N7-C8-C9 159°; C5-C14-N15-O16 -86°; C14-N15-O16-H32 90°; N1 on C2 equatorial; N6 on C5 equatorial; N15 on C14 axial; hydrogen bond O16-H···N6 2.26 Å | 0.032
- 3: H18-N1-C2-C3 -57°; C4-C5-N6-N7 -8°; N6-N7-C8-C9 176°; C5-C14-N15-O16 -168°; C14-N15-O16-H32 -126°; N1 on C2 equatorial; N6 on C5 equatorial; N15 on C14 axial | 0.057
- 4: H18-N1-C2-C3 179°; C4-C5-N6-N7 -142°; N6-N7-C8-C9 22°; C5-C14-N15-O16 176°; C14-N15-O16-H32 124°; N1 on C2 equatorial; N6 on C5 equatorial; N15 on C14 axial | 0.107
- 5: H18-N1-C2-C3 -56°; C4-C5-N6-N7 -146°; N6-N7-C8-C9 -161°; C5-C14-N15-O16 180°; C14-N15-O16-H32 124°; N1 on C2 equatorial; N6 on C5 equatorial; N15 on C14 axial | 0.134

**CC[C@@H](Cl)c1ccco1**

- 1: C1-C2-C3-Cl4 176°; C2-C3-C5-C6 132° | 0.000
- 2: C1-C2-C3-Cl4 63°; C2-C3-C5-C6 131° | 0.016
- 3: C1-C2-C3-Cl4 -65°; C2-C3-C5-C6 -121° | 0.029
- 4: C1-C2-C3-Cl4 66°; C2-C3-C5-C6 -115° | 0.036

**CS(=O)(=O)[C@@H]1CCC[C@@H](C(N)=O)N1**

- 1: C1-S2-C5-C6 -171°; C8-C9-C10-N11 153°; C9-C10-N11-H25 170°; S2 on C5 equatorial; C10 on C9 axial | 0.000
- 2: C1-S2-C5-C6 -74°; C8-C9-C10-N11 103°; C9-C10-N11-H25 -173°; S2 on C5 axial; C10 on C9 equatorial | 0.064
- 3: C1-S2-C5-C6 60°; C8-C9-C10-N11 -54°; C9-C10-N11-H25 -171°; S2 on C5 equatorial; C10 on C9 axial | 0.100
- 4: C1-S2-C5-C6 -176°; C8-C9-C10-N11 100°; C9-C10-N11-H25 -11°; S2 on C5 axial; C10 on C9 equatorial | 0.107
- 5: C1-S2-C5-C6 49°; C8-C9-C10-N11 101°; C9-C10-N11-H25 -4°; S2 on C5 axial; C10 on C9 equatorial | 0.108

**COc1nc2ccc(N(C)C)cc2[nH]1**

- 1: C1-O2-C3-N4 1°; C7-C8-N9-C10 -164° | 0.000
- 2: C1-O2-C3-N4 -179°; C7-C8-N9-C10 54° | 0.279
- 3: C1-O2-C3-N4 -178°; C7-C8-N9-C10 7° | 0.299